## Heats of reaction (computed, isolated molecules, 298.15 K, from a machine-learned potential, ±2 kJ/mol)

reaction                                                            reaction enthalpy (kJ/mol)
C1CNCCSC1 + ClCl (chlorine) → ClC1CNCCSC1 + Cl (hydrogen chloride)  -141
C1CNCCSC1 + ClCl (chlorine) → ClC1CNCCCS1 + Cl (hydrogen chloride)  -130
C1CNCCSC1 + OO (hydrogen peroxide) → O=S1CCCNCC1 + O (water)        -225